# Conformers (calculated, gas phase, atoms numbered as in the SMILES, hydrogens last, ±0.004 eV)

## C=C(CO)CO/C=C/c1ccc(C)cc1

conformer  shape                                                                                     ΔE (eV)
1          C1-C2-C3-O4 -105°; C2-C3-O4-H20 -50°; C1-C2-C5-O6 132°; C2-C5-O6-C7 177°; C5-O6-C7-C8 3°  0.000
2          C1-C2-C3-O4 118°; C2-C3-O4-H20 -60°; C1-C2-C5-O6 -3°; C2-C5-O6-C7 -178°; C5-O6-C7-C8 -1°  0.009
3          C1-C2-C3-O4 7°; C2-C3-O4-H20 62°; C1-C2-C5-O6 127°; C2-C5-O6-C7 -180°; C5-O6-C7-C8 -1°    0.024
4          C1-C2-C3-O4 2°; C2-C3-O4-H20 70°; C1-C2-C5-O6 -143°; C2-C5-O6-C7 74°; C5-O6-C7-C8 -2°     0.032
5          C1-C2-C3-O4 118°; C2-C3-O4-H20 -61°; C1-C2-C5-O6 2°; C2-C5-O6-C7 82°; C5-O6-C7-C8 -7°     0.033

## C=C(CO)CO/C=C\c1ccc(C)cc1

conformer  shape                                                                                       ΔE (eV)
1          C1-C2-C3-O4 121°; C2-C3-O4-H20 -64°; C1-C2-C5-O6 128°; C2-C5-O6-C7 -69°; C5-O6-C7-C8 153°   0.000
2          C1-C2-C3-O4 120°; C2-C3-O4-H20 -65°; C1-C2-C5-O6 127°; C2-C5-O6-C7 -68°; C5-O6-C7-C8 155°   0.000
3          C1-C2-C3-O4 120°; C2-C3-O4-H20 -62°; C1-C2-C5-O6 3°; C2-C5-O6-C7 80°; C5-O6-C7-C8 -164°     0.000
4          C1-C2-C3-O4 106°; C2-C3-O4-H20 56°; C1-C2-C5-O6 -128°; C2-C5-O6-C7 -172°; C5-O6-C7-C8 179°  0.004
5          C1-C2-C3-O4 5°; C2-C3-O4-H20 -171°; C1-C2-C5-O6 127°; C2-C5-O6-C7 174°; C5-O6-C7-C8 172°    0.053

## CN[C@@H]1[C@@H](Cl)[C@]2(N(Cc3ccccn3)C(C)C)[C@@H]1CCCC[C@@H]2F

conformer  shape                                                                                          ΔE (eV)
1          C1-N2-C3-C4 -79°; C4-C6-N7-C8 -44°; C6-N7-C8-C9 -141°; N7-C8-C9-C10 -148°; C6-N7-C15-C16 -61°  0.000
2          C1-N2-C3-C4 -79°; C4-C6-N7-C8 85°; C6-N7-C8-C9 -44°; N7-C8-C9-C10 -71°; C6-N7-C15-C16 96°      0.116
3          C1-N2-C3-C4 -72°; C4-C6-N7-C8 -164°; C6-N7-C8-C9 148°; N7-C8-C9-C10 128°; C6-N7-C15-C16 25°    0.265
4          C1-N2-C3-C4 168°; C4-C6-N7-C8 69°; C6-N7-C8-C9 -144°; N7-C8-C9-C10 -132°; C6-N7-C15-C16 -107°  0.319

## CC(C)(C)[C@@](O)(C#N)CS

conformer  shape                                                                        ΔE (eV)
1          C1-C2-C5-O6 -58°; C2-C5-O6-H20 -169°; C2-C5-C9-S10 173°; C5-C9-S10-H23 68°   0.000
2          C1-C2-C5-O6 179°; C2-C5-O6-H20 -178°; C2-C5-C9-S10 171°; C5-C9-S10-H23 -91°  0.084
3          C1-C2-C5-O6 62°; C2-C5-O6-H20 68°; C2-C5-C9-S10 -175°; C5-C9-S10-H23 -60°    0.154
4          C1-C2-C5-O6 -172°; C2-C5-O6-H20 -90°; C2-C5-C9-S10 85°; C5-C9-S10-H23 104°   0.212
5          C1-C2-C5-O6 -170°; C2-C5-O6-H20 -108°; C2-C5-C9-S10 96°; C5-C9-S10-H23 -73°  0.219

## CCCOCOCc1ccc(Cl)cc1

conformer  shape                                                                                   ΔE (eV)
1          C1-C2-C3-O4 65°; C2-C3-O4-C5 -176°; C3-O4-C5-O6 68°; O4-C5-O6-C7 61°; C5-O6-C7-C8 65°   0.000
2          C1-C2-C3-O4 63°; C2-C3-O4-C5 179°; C3-O4-C5-O6 -68°; O4-C5-O6-C7 -63°; C5-O6-C7-C8 91°  0.005
3          C1-C2-C3-O4 -63°; C2-C3-O4-C5 175°; C3-O4-C5-O6 67°; O4-C5-O6-C7 64°; C5-O6-C7-C8 -92°  0.007
4          C1-C2-C3-O4 -63°; C2-C3-O4-C5 173°; C3-O4-C5-O6 65°; O4-C5-O6-C7 62°; C5-O6-C7-C8 66°   0.008
5          C1-C2-C3-O4 -64°; C2-C3-O4-C5 177°; C3-O4-C5-O6 65°; O4-C5-O6-C7 63°; C5-O6-C7-C8 175°  0.035

## CC(=O)/C=C(/C)CCl

conformer  shape                                 ΔE (eV)
1          C1-C2-C4-C5 -161°; C4-C5-C7-Cl8 123°  0.000
2          C1-C2-C4-C5 -17°; C4-C5-C7-Cl8 103°   0.096